Geometry and vibrations (computed, gas phase, Å, at the energy minimum)

**C#C[C@H]1N[C@@H]1[Si](C)(C)C, C7H13NSi**

Frequencies (harmonic, cm-1): 44, 73, 110, 147, 158, 161, 174, 186, 189, 215, 220, 306, 334, 458, 538, 617, 621, 668, 679, 691, 703, 714, 757, 776, 807, 861, 865, 867, 884, 975, 1038, 1089, 1148, 1216, 1256, 1286, 1288, 1295, 1335, 1416, 1458, 1461, 1464, 1470, 1471, 1480, 2173, 3028, 3028, 3029, 3110, 3111, 3112, 3113, 3116, 3116, 3118, 3165, 3465, 3502
Zero-point energy: 473 kJ/mol
Entropy at 298.15 K (vibrations below 60 cm^-1 counted as 60): 457.7 J/(mol K)
Rotational constants (GHz): 2.433, 0.745, 0.711

22
C#C[C@H]1N[C@@H]1[Si](C)(C)C
C 4.104 1.316 -0.156
C 2.968 1.029 -0.443
C 1.618 0.669 -0.796
N 1.357 -0.687 -1.297
C 0.883 -0.309 0.064
Si -0.978 -0.250 0.259
C -1.687 0.657 -1.207
C -1.603 -2.006 0.304
C -1.385 0.631 1.854
H 5.103 1.571 0.096
H 1.056 1.439 -1.307
H 2.213 -1.224 -1.215
H 1.484 -0.687 0.886
H -1.446 1.720 -1.182
H -1.297 0.239 -2.136
H -2.774 0.566 -1.225
H -1.193 -2.551 1.155
H -1.316 -2.534 -0.606
H -2.691 -2.037 0.382
H -1.014 1.657 1.843
H -2.463 0.667 2.018
H -0.937 0.123 2.709

**CON(C)[C@]1(OC#N)SC1(Cl)Cl, C5H6Cl2N2O2S**

Frequencies (harmonic, cm-1): 44, 58, 72, 91, 128, 138, 197, 218, 224, 246, 262, 284, 307, 336, 356, 415, 432, 483, 504, 585, 664, 708, 792, 844, 886, 906, 1017, 1089, 1119, 1126, 1173, 1185, 1226, 1228, 1326, 1447, 1466, 1488, 1488, 1513, 1517, 2308, 3036, 3044, 3115, 3129, 3154, 3156
Zero-point energy: 302 kJ/mol
Entropy at 298.15 K (vibrations below 60 cm^-1 counted as 60): 487.3 J/(mol K)
Rotational constants (GHz): 0.822, 0.600, 0.458

18
CON(C)[C@]1(OC#N)SC1(Cl)Cl
C -2.010 -1.277 -0.591
O -1.248 -0.077 -0.659
N -0.364 -0.043 0.461
C -0.702 1.137 1.254
C 0.937 0.011 -0.072
O 1.221 1.211 -0.817
C 1.084 1.108 -2.101
N 0.997 1.054 -3.256
S 1.692 -1.488 -0.686
C 2.081 -0.480 0.756
Cl 3.559 0.443 0.749
Cl 1.745 -1.138 2.338
H -2.603 -1.304 0.323
H -1.362 -2.151 -0.632
H -2.662 -1.252 -1.459
H -1.691 0.983 1.673
H -0.692 2.046 0.653
H 0.020 1.217 2.066